Vibrations (calculated, gas phase, harmonic)

c1cc2cnncc2nn1, C6H4N4

Vibrational wavenumbers, cm⁻¹: 165, 168, 361, 363, 439, 473, 516, 545, 669, 688, 819, 823, 845, 848, 928, 931, 967, 991, 1000, 1049, 1116, 1188, 1289, 1297, 1299, 1349, 1380, 1458, 1493, 1570, 1627, 1648, 3171, 3195, 3197, 3217
Zero-point energy: 258 kJ/mol
Entropy at 298.15 K (vibrations below 60 cm^-1 counted as 60): 341.2 J/(mol K)
Rotational constants (GHz): 3.388, 1.284, 0.931

NC(=O)c1ccc(CO)o1, C6H7NO3

Vibrational wavenumbers, cm⁻¹: 56, 78, 118, 156, 182, 208, 283, 332, 394, 435, 502, 553, 623, 646, 671, 757, 770, 828, 891, 947, 981, 984, 1030, 1066, 1096, 1172, 1209, 1243, 1275, 1356, 1385, 1407, 1427, 1504, 1590, 1623, 1654, 1761, 3042, 3113, 3259, 3281, 3613, 3755, 3836
Zero-point energy: 341 kJ/mol
Entropy at 298.15 K (vibrations below 60 cm^-1 counted as 60): 407.9 J/(mol K)
Rotational constants (GHz): 2.933, 0.818, 0.666